Geometry (computed, gas phase, Å, at the energy minimum):

**NC(=O)[C@@H]1CCC[C@H](/N=N/c2ccns2)C1, C10H14N4OS**

Rotational constants (GHz): 1.177, 0.183, 0.171

30
C10H14N4OS
N -2.550 1.154 2.738
C -1.303 0.977 3.247
O -1.060 1.145 4.427
C -0.202 0.579 2.276
C 0.868 1.675 2.262
C 2.050 1.267 1.393
C 1.606 0.925 -0.024
C 0.539 -0.164 -0.001
N 0.063 -0.377 -1.365
N 0.311 -1.523 -1.793
C -0.145 -1.726 -3.106
C 0.004 -2.893 -3.808
C -0.572 -2.754 -5.092
N -1.122 -1.586 -5.367
S -0.971 -0.574 -4.075
C -0.653 0.254 0.854
H -2.768 0.996 1.775
H -3.280 1.417 3.374
H 0.246 -0.317 2.716
H 1.181 1.876 3.285
H 0.425 2.595 1.869
H 2.790 2.067 1.365
H 2.541 0.397 1.839
H 2.450 0.590 -0.628
H 1.187 1.810 -0.510
H 0.965 -1.099 0.377
H 0.491 -3.772 -3.420
H -0.594 -3.524 -5.849
H -1.393 -0.549 0.851
H -1.106 1.135 0.388

**CC(=O)CC/C=C\c1ccccc1, C12H14O**

Rotational constants (GHz): 2.149, 0.335, 0.305

27
C12H14O
C 3.529 -1.706 2.014
C 3.129 -0.993 0.749
O 3.695 -1.191 -0.304
C 1.983 -0.009 0.871
C 1.453 0.485 -0.473
C 0.776 -0.596 -1.260
C -0.540 -0.748 -1.465
C -1.644 0.084 -0.957
C -2.754 0.302 -1.780
C -3.825 1.076 -1.353
C -3.815 1.638 -0.080
C -2.730 1.410 0.760
C -1.658 0.638 0.327
H 2.739 -2.404 2.294
H 4.455 -2.250 1.857
H 3.640 -0.999 2.835
H 1.192 -0.476 1.464
H 2.354 0.829 1.469
H 0.774 1.320 -0.308
H 2.300 0.853 -1.053
H 1.439 -1.313 -1.728
H -0.847 -1.555 -2.121
H -2.769 -0.138 -2.769
H -4.668 1.237 -2.010
H -4.649 2.236 0.258
H -2.723 1.824 1.758
H -0.839 0.443 1.004

**C=C(C)C[C@@](O)(Br)OC, C6H11BrO2**

Rotational constants (GHz): 1.946, 0.669, 0.629

20
C6H11BrO2
C -1.194 -1.751 0.735
C -0.124 -0.961 0.846
C 0.287 -0.367 2.160
C 0.739 -0.697 -0.364
C 0.920 0.780 -0.682
O 1.767 1.352 0.214
Br 1.846 0.842 -2.523
O -0.212 1.540 -0.749
C -1.246 1.086 -1.617
H -1.480 -2.186 -0.214
H -1.802 -1.993 1.596
H -0.339 -0.750 2.963
H 1.328 -0.602 2.382
H 0.208 0.718 2.140
H 1.744 -1.093 -0.212
H 0.320 -1.198 -1.234
H 1.774 2.300 0.043
H -0.863 0.971 -2.630
H -2.006 1.859 -1.594
H -1.667 0.149 -1.259

**c1ccc2nc(CSC3CCCC3)ccc2c1, C15H17NS**

Rotational constants (GHz): 0.716, 0.267, 0.225

34
C15H17NS
C 3.715 -0.709 -2.627
C 3.744 0.455 -1.827
C 2.962 0.548 -0.704
C 2.117 -0.523 -0.333
N 1.357 -0.384 0.796
C 0.569 -1.378 1.138
C -0.276 -1.182 2.361
S -2.040 -1.050 1.954
C -1.992 0.347 0.813
C -1.490 1.662 1.399
C -1.980 2.715 0.391
C -3.201 2.080 -0.323
C -3.396 0.705 0.333
C 0.465 -2.584 0.392
C 1.223 -2.737 -0.732
C 2.086 -1.688 -1.134
C 2.902 -1.760 -2.287
H 4.338 -0.768 -3.508
H 4.390 1.276 -2.105
H 2.968 1.428 -0.076
H -0.206 -2.043 3.025
H 0.060 -0.295 2.891
H -1.375 0.069 -0.047
H -1.963 1.808 2.372
H -0.410 1.674 1.536
H -1.196 2.940 -0.331
H -2.236 3.649 0.886
H -2.994 1.958 -1.385
H -4.095 2.695 -0.239
H -3.818 -0.038 -0.341
H -4.054 0.785 1.201
H -0.220 -3.351 0.724
H 1.175 -3.644 -1.321
H 2.873 -2.655 -2.894

**O=C(O)CC1C=CNC=C1, C7H9NO2**

Rotational constants (GHz): 3.126, 0.766, 0.711

19
C7H9NO2
O 0.834 2.180 -1.816
C 0.117 1.259 -2.112
O -0.095 0.896 -3.396
C -0.658 0.397 -1.157
C -0.267 0.624 0.309
C -1.209 -0.120 1.219
C -0.858 -1.255 1.835
N 0.417 -1.795 1.721
C 1.417 -0.970 1.214
C 1.146 0.174 0.577
H 0.417 1.511 -3.937
H -0.518 -0.648 -1.434
H -1.717 0.619 -1.310
H -0.344 1.698 0.495
H -2.216 0.251 1.349
H -1.545 -1.811 2.454
H 0.689 -2.473 2.408
H 2.428 -1.317 1.372
H 1.961 0.779 0.210

**CO[C@@H]1C[C@@H](NC(=O)c2ccccc2C#N)C[C@H]1C(F)F, C15H16F2N2O2**

Rotational constants (GHz): 0.600, 0.160, 0.137

37
C15H16F2N2O2
C -3.147 -1.693 -3.657
O -2.618 -1.592 -2.352
C -1.224 -1.332 -2.338
C -0.746 -1.563 -0.919
C -1.219 -0.309 -0.173
N -0.464 -0.016 1.039
C 0.849 0.276 1.022
O 1.503 0.283 -0.015
C 1.547 0.592 2.328
C 2.939 0.628 2.251
C 3.719 0.917 3.361
C 3.120 1.187 4.586
C 1.739 1.163 4.690
C 0.952 0.866 3.572
C -0.467 0.868 3.777
N -1.613 0.852 3.950
C -1.206 0.832 -1.220
C -0.951 0.162 -2.582
C 0.459 0.401 -3.063
F 0.633 1.729 -3.316
F 0.659 -0.249 -4.248
H -3.061 -0.754 -4.210
H -2.638 -2.478 -4.223
H -4.198 -1.946 -3.555
H -0.723 -1.972 -3.070
H -1.157 -2.479 -0.502
H 0.342 -1.615 -0.900
H -2.242 -0.469 0.159
H -0.973 0.004 1.903
H 3.387 0.428 1.290
H 4.795 0.934 3.268
H 3.720 1.416 5.454
H 1.251 1.374 5.630
H -2.161 1.351 -1.219
H -0.432 1.561 -0.993
H -1.604 0.553 -3.362
H 1.232 0.092 -2.363